Computed conformers (isolated molecules, atoms numbered as in the SMILES, hydrogens last, ±0.1 kcal/mol)

COC(=O)C/C=C/c1cccc(Cl)c1:

conformer,shape,ΔE (kcal/mol)
1,C1-O2-C3-O4 -1°; O2-C3-C5-C6 164°; C3-C5-C6-C7 -131°; C6-C7-C8-C9 -17°,0.00
2,C1-O2-C3-O4 -1°; O2-C3-C5-C6 157°; C3-C5-C6-C7 -130°; C6-C7-C8-C9 165°,0.07
3,C1-O2-C3-O4 0°; O2-C3-C5-C6 -56°; C3-C5-C6-C7 -117°; C6-C7-C8-C9 169°,0.30
4,C1-O2-C3-O4 0°; O2-C3-C5-C6 50°; C3-C5-C6-C7 119°; C6-C7-C8-C9 -165°,0.34

COC(=O)C/C=C\c1cccc(Cl)c1:

conformer,shape,ΔE (kcal/mol)
1,C1-O2-C3-O4 -2°; O2-C3-C5-C6 -79°; C3-C5-C6-C7 -105°; C6-C7-C8-C9 40°,0.00
2,C1-O2-C3-O4 2°; O2-C3-C5-C6 -149°; C3-C5-C6-C7 -104°; C6-C7-C8-C9 -134°,0.59
3,C1-O2-C3-O4 -1°; O2-C3-C5-C6 133°; C3-C5-C6-C7 107°; C6-C7-C8-C9 -47°,0.60
4,C1-O2-C3-O4 1°; O2-C3-C5-C6 -152°; C3-C5-C6-C7 -104°; C6-C7-C8-C9 47°,0.67

COC(=O)C/C=C/c1cccc(N)c1:

conformer,shape,ΔE (kcal/mol)
1,C1-O2-C3-O4 0°; O2-C3-C5-C6 161°; C3-C5-C6-C7 -128°; C6-C7-C8-C9 168°; C11-C12-N13-H25 158°,0.00
2,C1-O2-C3-O4 -1°; O2-C3-C5-C6 164°; C3-C5-C6-C7 -130°; C6-C7-C8-C9 164°; C11-C12-N13-H25 27°,0.01